# Proton affinities (calculated, gas phase, 298.15 K, machine-learned potential, ±3 kJ/mol)

## O=C(CC(=O)Oc1nnccc1C(=O)O)Nc1cc[nH]n1

ion formed: atom; proton affinity (kJ/mol)
- O=C(CC(=O)Oc1nnccc1C(=O)O)Nc1cc[nH][nH+]1: N; 955
- O=C(CC(=[OH+])Nc1cc[nH]n1)Oc1nnccc1C(=O)O: O; 935
- O=C(CC(=O)Oc1[nH+]nccc1C(=O)O)Nc1cc[nH]n1: N; 923
- O=C(CC(=O)Oc1n[nH+]ccc1C(=O)O)Nc1cc[nH]n1: N; 907

## O=C(CC(CC1CCCCC1)c1nccnn1)C1CCCNCC1

- O=C(CC(CC1CCCCC1)c1nccnn1)C1CCC[NH2+]CC1: N; 973
- O=C(CC(CC1CCCCC1)c1nccn[nH+]1)C1CCCNCC1: N; 959
- O=C(CC(CC1CCCCC1)c1nncc[nH+]1)C1CCCNCC1: N; 913
- O=C(CC(CC1CCCCC1)c1ncc[nH+]n1)C1CCCNCC1: N; 909

## O=C(CC(F)(F)F)Nc1cncc(Br)c1

- O=C(CC(F)(F)F)Nc1c[nH+]cc(Br)c1: N; 919
- [OH+]=C(CC(F)(F)F)Nc1cncc(Br)c1: O; 825

## O=C(CC(F)(F)F)OB(O)C1NCOCC2COCCC21

- O=C(CC(F)(F)F)OB(O)C1[NH2+]COCC2COCCC21: N; 962
- O=C(CC(F)(F)F)OB(O)C1NCOCC2C[OH+]CCC21: O; 846
- OB(OC(=[OH+])CC(F)(F)F)C1NCOCC2COCCC21: O; 806
- O=C(CC(F)(F)F)[OH+]B(O)C1NCOCC2COCCC21: O; 743

## O=C(CC(NO)S(=O)(=O)c1nnno1)c1ccccn1

- O=C(CC(NO)S(=O)(=O)c1nnno1)c1cccc[nH+]1: N; 923
- O=C(CC([NH2+]O)S(=O)(=O)c1nnno1)c1ccccn1: N; 865
- O=S(=O)(c1nnno1)C(CC(=[OH+])c1ccccn1)NO: O; 852
- O=C(CC(NO)S(=O)(=O)c1[nH+]nno1)c1ccccn1: N; 838
- O=C(CC(NO)S(=O)(=O)c1n[nH+]no1)c1ccccn1: N; 773
- O=C(CC(NO)S(=O)(=O)c1nn[nH+]o1)c1ccccn1: N; 741

## O=C(CC(O)(O)C1CC1)C1CCCC2CCCNC21

- O=C(CC(O)(O)C1CC1)C1CCCC2CCC[NH2+]C21: N; 999

## O=C(CC(O)c1ncn[nH]1)c1ccccc1

- O=C(CC(O)c1[nH]nc[nH+]1)c1ccccc1: N; 943
- O=C(CC(O)c1nc[nH+][nH]1)c1ccccc1: N; 901